Distorted molecules, calculated positions (Å), displacements from the relaxed shape (Å), forces (eV/Å, ±0.009) and work on the way back, half of force times distance (eV). Atoms in the order of the SMILES, hydrogens last

O=CN(C[SiH3])Cc1ccc(C(F)(F)F)cc1

atom x y z dx dy dz Fx Fy Fz work
O1 3.276 -2.648 0.526 0.006 0.014 -0.006 -0.340 -0.035 -0.060 0.001
C2 2.234 -2.614 -0.100 0.000 -0.009 0.000 0.412 1.389 -0.601 0.006
N3 1.793 -1.513 -0.818 0.004 -0.011 -0.070 1.163 -0.561 2.048 0.066
C4 2.593 -0.279 -0.665 0.002 0.006 0.035 0.377 -0.879 -1.533 0.029
Si5 2.288 0.835 0.789 0.013 0.008 -0.014 -0.628 -0.456 1.462 0.016
C6 0.491 -1.490 -1.406 -0.024 -0.004 0.024 0.570 0.699 -1.657 0.028
C7 -0.507 -0.598 -0.744 -0.019 -0.020 0.017 -0.240 1.050 -1.264 0.019
C8 -1.073 0.501 -1.458 -0.045 -0.007 -0.020 1.635 -1.802 0.708 0.038
C9 -1.915 1.330 -0.791 0.004 -0.039 0.012 -1.181 2.228 -1.522 0.055
C10 -2.274 1.135 0.515 -0.007 -0.001 -0.004 0.557 -0.920 1.042 0.004
C11 -3.202 2.013 1.229 0.033 -0.020 -0.002 -2.046 1.754 1.369 0.053
F12 -2.758 2.414 2.473 0.009 0.005 0.045 -0.172 -0.596 -1.469 0.035
F13 -3.512 3.147 0.552 -0.011 0.003 0.012 0.563 -0.700 0.309 0.002
F14 -4.415 1.421 1.467 -0.011 0.005 0.015 1.050 0.081 -0.170 0.007
C15 -1.737 0.060 1.211 0.003 0.015 0.004 -0.136 -0.446 1.098 0.001
C16 -0.849 -0.794 0.565 0.005 0.012 -0.001 -0.268 -0.633 1.092 0.005
H17 1.574 -3.451 -0.224 0.022 0.012 -0.016 -0.485 -0.760 0.035 0.010
H18 2.429 0.241 -1.618 -0.007 -0.024 0.012 0.236 0.268 0.219 0.003
H19 3.664 -0.599 -0.649 0.026 -0.008 0.014 -0.811 0.230 0.033 0.011
H20 3.451 1.706 0.971 0.008 -0.010 0.013 0.154 0.122 -0.075 0.000
H21 2.137 -0.047 2.048 0.028 -0.031 0.047 0.025 0.676 -0.878 0.031
H22 1.069 1.671 0.598 0.001 0.013 -0.017 0.219 -0.142 0.053 0.001
H23 0.653 -1.122 -2.450 -0.006 0.046 0.016 -0.430 -0.335 0.509 0.002
H24 0.151 -2.510 -1.469 0.010 0.000 -0.020 -0.254 -0.403 0.004 0.001
H25 -0.723 0.709 -2.460 0.022 0.015 0.005 -0.248 -0.015 -0.052 0.003
H26 -2.315 2.200 -1.347 0.014 -0.018 -0.018 0.191 -0.572 0.567 -0.001
H27 -1.995 -0.137 2.279 0.019 -0.009 0.041 0.180 0.336 -1.096 0.022
H28 -0.438 -1.653 1.108 -0.010 -0.012 0.003 -0.093 0.422 -0.171 0.002

Sum of the work: 0.452 eV. Energy above the relaxed shape: 0.458 eV

CC[C@@H](O)/C=C\C(=O)Cc1ccccc1

atom x y z dx dy dz Fx Fy Fz work
C1 -0.757 3.193 4.050 0.000 0.000 0.000 -0.001 0.005 0.013 0.000
C2 0.044 2.004 3.546 0.000 0.000 0.000 0.002 0.005 0.009 0.000
C3 -0.365 1.578 2.151 0.000 0.000 0.000 -0.023 -0.002 -0.027 0.000
O4 -0.052 2.641 1.266 0.000 0.000 0.000 -0.019 -0.014 -0.008 0.000
C5 0.344 0.307 1.741 0.000 0.000 0.000 -0.007 0.005 -0.014 0.000
C6 0.075 -0.436 0.657 0.000 0.000 0.000 -0.001 -0.007 -0.002 0.000
C7 -0.985 -0.130 -0.326 0.000 0.000 0.000 0.024 0.018 0.019 0.000
O8 -1.489 0.976 -0.441 0.000 0.000 0.000 -0.006 -0.005 -0.009 0.000
C9 -1.404 -1.269 -1.234 0.000 0.000 0.000 -0.027 0.002 -0.002 0.000
C10 -0.275 -1.639 -2.165 0.000 0.000 0.000 0.043 -0.061 0.004 0.000
C11 0.346 -2.883 -2.085 0.000 0.000 0.000 -0.021 -0.032 0.032 0.000
C12 1.402 -3.204 -2.933 0.000 0.000 0.000 -0.032 0.032 0.021 0.000
C13 1.849 -2.278 -3.868 0.000 0.000 0.000 0.141 0.097 -0.199 0.000
C14 1.234 -1.033 -3.953 0.000 0.000 0.000 1.187 2.521 -2.504 0.000
C15 0.180 -0.715 -3.106 0.000 0.000 0.000 0.022 0.234 -0.153 0.000
H16 -1.816 2.943 4.121 0.000 0.000 0.000 0.008 0.007 -0.006 0.000
H17 -0.419 3.502 5.038 0.000 0.000 0.000 -0.008 0.001 -0.011 0.000
H18 -0.655 4.036 3.370 0.000 0.000 0.000 0.004 -0.011 0.009 0.000
H19 1.109 2.248 3.523 0.000 0.000 0.000 0.004 -0.009 0.003 0.000
H20 -0.078 1.152 4.219 0.000 0.000 0.000 -0.003 0.003 -0.002 0.000
H21 -1.446 1.393 2.131 0.000 0.000 0.000 0.021 0.001 0.004 0.000
H22 -0.494 2.413 0.438 0.000 0.000 0.000 0.014 0.011 0.018 0.000
H23 1.144 -0.031 2.392 0.000 0.000 0.000 0.004 -0.002 0.004 0.000
H24 0.641 -1.342 0.478 0.000 0.000 0.000 -0.001 0.007 0.001 0.000
H25 -1.673 -2.133 -0.624 0.000 0.000 0.000 0.001 0.013 -0.013 0.000
H26 -2.281 -0.939 -1.789 0.000 0.000 0.000 0.010 -0.011 0.006 0.000
H27 -0.002 -3.608 -1.360 0.000 0.000 0.000 0.006 0.015 -0.011 0.000
H28 1.873 -4.174 -2.862 0.000 0.000 0.000 0.003 0.013 -0.013 0.000
H29 2.670 -2.525 -4.526 0.000 0.000 0.000 -0.016 -0.004 0.017 0.000
H30 1.646 -0.164 -4.823 0.068 0.145 -0.145 -1.330 -2.800 2.804 0.452
H31 -0.294 0.257 -3.171 0.000 0.000 0.000 0.004 -0.029 0.012 0.000

Sum of the work: 0.452 eV. Energy above the relaxed shape: 0.551 eV

O=CN(CO)CF

atom x y z dx dy dz Fx Fy Fz work
O1 -0.417 1.032 -2.037 0.081 0.023 -0.064 -1.774 -3.447 2.846 0.203
C2 -0.786 0.058 -1.268 -0.025 -0.003 -0.004 4.091 3.271 -0.540 0.055
N3 -0.089 -0.237 -0.086 0.009 -0.031 0.018 0.412 2.614 -2.392 0.060
C4 1.015 0.745 0.318 0.014 0.068 0.067 -0.525 -2.837 -3.988 0.234
O5 0.469 1.930 0.628 -0.091 -0.019 0.000 0.397 1.198 0.811 0.029
C6 -0.418 -1.289 0.744 0.071 -0.023 -0.001 -6.762 2.341 -1.204 0.266
F7 0.283 -2.317 0.614 -0.078 0.037 0.007 4.036 -4.897 -0.565 0.250
H8 -1.537 -0.660 -1.468 0.029 -0.008 0.018 -1.122 -0.491 -0.514 0.019
H9 1.725 0.620 -0.607 0.051 -0.111 -0.005 -1.055 1.191 1.680 0.097
H10 1.472 0.248 1.119 -0.046 0.007 0.018 0.700 -0.061 1.476 0.003
H11 0.227 2.399 -0.167 -0.004 0.030 0.004 -0.079 -0.033 -0.467 0.001
H12 -0.443 -0.955 1.723 -0.001 0.004 -0.063 0.116 0.565 2.201 0.068
H13 -1.518 -1.591 0.452 -0.027 0.007 -0.030 1.565 0.585 0.658 0.029

Sum of the work: 1.315 eV. Energy above the relaxed shape: 1.294 eV

N#Cc1ccc(/C=C/c2ccc(N)cc2)cc1

atom x y z dx dy dz Fx Fy Fz work
N1 5.630 -3.300 -3.674 0.000 0.000 0.000 0.048 -0.033 -0.029 0.000
C2 4.776 -2.723 -3.145 0.000 0.000 0.000 -0.055 0.030 0.039 0.000
C3 3.720 -2.008 -2.491 0.000 0.000 0.000 -0.001 0.012 -0.017 0.000
C4 3.272 -0.794 -3.012 0.000 0.000 0.000 -0.042 -0.070 0.138 0.000
C5 2.251 -0.111 -2.370 0.000 0.000 0.000 -0.336 0.333 0.126 0.000
C6 1.651 -0.613 -1.208 0.000 0.000 0.000 1.824 -2.629 -0.185 0.000
C7 0.604 -0.043 -0.505 0.033 -0.196 0.086 0.433 8.936 -5.897 1.122
C8 -0.211 -0.265 0.420 0.000 0.000 0.000 -2.746 -3.020 4.469 0.000
C9 -1.296 0.484 1.047 0.000 0.000 0.000 0.027 0.319 -0.210 0.000
C10 -1.622 1.804 0.710 0.000 0.000 0.000 0.082 -0.038 -0.050 0.000
C11 -2.665 2.467 1.329 0.000 0.000 0.000 -0.038 -0.036 0.050 0.000
C12 -3.431 1.833 2.315 0.000 0.000 0.000 0.034 0.024 -0.039 0.000
N13 -4.441 2.523 2.977 0.000 0.000 0.000 -0.017 0.007 0.003 0.000
C14 -3.113 0.520 2.663 0.000 0.000 0.000 -0.002 0.022 -0.003 0.000
C15 -2.064 -0.135 2.037 0.000 0.000 0.000 0.069 -0.087 -0.028 0.000
C16 2.123 -1.830 -0.697 0.000 0.000 0.000 0.628 -0.407 -0.353 0.000
C17 3.140 -2.522 -1.327 0.000 0.000 0.000 0.056 -0.126 0.079 0.000
H18 3.722 -0.396 -3.908 0.000 0.000 0.000 -0.009 0.023 -0.008 0.000
H19 1.904 0.831 -2.776 0.000 0.000 0.000 -0.035 0.000 0.034 0.000
H20 0.400 1.132 -1.024 0.000 0.000 0.000 0.532 -2.956 1.300 0.000
H21 -0.055 -1.258 0.826 0.000 0.000 0.000 -0.477 -0.301 0.625 0.000
H22 -1.050 2.328 -0.044 0.000 0.000 0.000 0.013 -0.034 -0.006 0.000
H23 -2.892 3.489 1.056 0.000 0.000 0.000 0.000 0.019 -0.005 0.000
H24 -5.148 1.942 3.394 0.000 0.000 0.000 0.000 -0.005 0.003 0.000
H25 -4.843 3.285 2.458 0.000 0.000 0.000 0.007 0.000 0.002 0.000
H26 -3.687 0.015 3.429 0.000 0.000 0.000 0.005 -0.006 -0.002 0.000
H27 -1.835 -1.155 2.319 0.000 0.000 0.000 0.000 0.013 -0.003 0.000
H28 1.698 -2.238 0.209 0.000 0.000 0.000 -0.016 0.019 -0.017 0.000
H29 3.497 -3.459 -0.924 0.000 0.000 0.000 0.016 -0.008 -0.014 0.000

Sum of the work: 1.122 eV. Energy above the relaxed shape: 1.262 eV

O=C(CB(O)O)/N=C\CCl

atom x y z dx dy dz Fx Fy Fz work
O1 0.987 -1.253 0.199 0.000 0.000 0.000 -0.035 0.003 0.069 0.000
C2 0.555 -0.117 0.280 0.000 0.000 0.000 -0.017 0.020 -0.221 0.000
C3 0.217 0.735 -0.907 0.000 0.000 0.000 -0.005 -0.002 0.031 0.000
B4 1.079 0.432 -2.208 0.000 0.000 0.000 0.018 0.030 -0.031 0.000
O5 1.776 -0.715 -2.371 0.000 0.000 0.000 0.000 -0.017 0.012 0.000
O6 1.071 1.376 -3.186 0.000 0.000 0.000 -0.009 -0.004 0.028 0.000
N7 0.408 0.510 1.521 0.000 0.000 0.000 0.031 -0.192 -0.074 0.000
C8 -0.510 0.178 2.330 0.000 0.000 0.000 -1.029 0.358 0.475 0.000
C9 -1.562 -0.863 2.090 0.000 0.000 0.000 -0.656 0.734 0.187 0.000
Cl10 -3.641 0.035 2.584 -0.480 0.207 0.113 3.052 -1.297 -0.710 0.907
H11 0.232 1.788 -0.638 0.000 0.000 0.000 -0.004 0.013 -0.004 0.000
H12 -0.827 0.505 -1.157 0.000 0.000 0.000 0.011 0.005 0.012 0.000
H13 1.683 -1.274 -1.587 0.000 0.000 0.000 0.010 -0.012 -0.013 0.000
H14 1.595 1.103 -3.942 0.000 0.000 0.000 0.001 0.000 -0.011 0.000
H15 -0.554 0.687 3.290 0.000 0.000 0.000 0.077 -0.057 -0.032 0.000
H16 -1.411 -1.710 2.755 0.000 0.000 0.000 -0.744 0.191 0.342 0.000
H17 -1.576 -1.212 1.064 0.000 0.000 0.000 -0.700 0.228 -0.062 0.000

Sum of the work: 0.907 eV. Energy above the relaxed shape: 1.408 eV